# Reaction thermochemistry (calculated, isolated molecules, 298.15 K, machine-learned potential, ±0.5 kcal/mol)

| reaction | type | ΔH (kcal/mol) | ΔG (kcal/mol) |
| --- | --- | --- | --- |
| O=NC(O)CCCO = C=CCC(O)N=O + O | loss of water | 9.8 | -2.1 |
| O=NC(O)CCCO + C = CCCCO + O=NCO | exchange of groups with methane | 8.9 | 5.8 |
| O=NC(S)CCc1ccccc1 + ClCl = O=NC(S)(Cl)CCc1ccccc1 + Cl | chlorination of a saturated carbon | -27.2 | -26.6 |
| O=NC(S)CCc1ccccc1 + C = CCCc1ccccc1 + O=NCS | exchange of groups with methane | 6.9 | 4.0 |
| O=NC(S)C[SiH3] + C = CC(S)N=O + C[SiH3] | exchange of groups with methane | -0.1 | -1.3 |
| O=NC(S)C[SiH3] + ClCl = O=NC(S)C([SiH3])Cl + Cl | chlorination of a saturated carbon | -25.5 | -24.5 |